Acidities, computed (gas phase, 298.15 K, from a machine-learned potential, ±0.5 kcal/mol)

NCCC(C=O)=NO:

ion formed: atom | deprotonation enthalpy (kcal/mol)
- NCCC(C=O)=N[O-]: O | 337.1

OB(O)C1=CCCC1:

- [O-]B(O)C1=CCCC1: O | 357.4

C=Cc1ccncc1O:

- C=Cc1ccncc1[O-]: O | 337.7

CC#CC1C=C(CO)C1:

- CC#CC1C=C(C[O-])C1: O | 372.1

NC(=O)CB(O)O:

- NC(=O)CB([O-])O: O | 345.6
- [NH-]C(=O)CB(O)O: N | 349.5
- NC(=O)[CH-]B(O)O: C | 354.1

SN1CCN=N1:

- [S-]N1CCN=N1: S | 339.8

CN(C)CNCC(N)=O:

- CN(C)CNCC([NH-])=O: N | 357.1
- CN(C)C[N-]CC(N)=O: N | 370.7
- CN(C)CN[CH-]C(N)=O: C | 374.9